Isomers, calculated (gas phase, 298.15 K):

C9H8O3 (±0.9 kJ/mol):

isomer: enthalpy above the lowest of these (kJ/mol)
C=C/C=C(\O)C(=O)c1ccco1: 0.0
C=C/C=C(/O)C(=O)c1ccco1: 25.7

C7H8O2 (±0.8 kJ/mol):

C#C/C(C)=C\CC(=O)O: 0.0
C#C/C(C)=C/CC(=O)O: 9.0

C13H13FO3 (±3 kJ/mol):

O=C(O)C[C@@H]1CC[C@@H](c2ccc(F)cc2)C1=O: 0.0
CC(=O)O[C@@H]1CC[C@@H](c2ccc(F)cc2)C1=O: 44.8
COC(=O)[C@@H]1CC[C@H](c2ccc(F)cc2)C1=O: 55.1
C=C(C)CC(=O)OC(=O)Cc1ccc(F)cc1: 70.0
O=C(Cc1ccc(F)cc1)OC(=O)CC1CC1: 110.5
O[C@@H](Cc1ccco1)[C@@H](O)c1ccc(F)cc1: 137.5
CO[C@@](O)(Cc1ccco1)c1ccc(F)cc1: 154.0
CO[C@@](O)(Cc1ccc(F)cc1)c1ccco1: 160.1
C=CO[C@@H](/C=C/c1ccc(F)cc1)OC(C)=O: 173.7
C=C(CO/C=C\c1ccc(F)cc1)C(=O)OC: 198.8
C=CO[C@@H](/C=C/c1ccc(F)cc1)C(=O)OC: 210.8
C=C[C@@H](OC(=O)Cc1ccc(F)cc1)[C@@H]1CO1: 232.7

C6H12NOPS (±0.8 kJ/mol):

CS[C@@H]1C(=O)N[C@@H]1P(C)C: 0.0
CS[C@@H]1C(=O)N[C@H]1P(C)C: 0.2

C5H11BO3 (±0.8 kJ/mol):

OB(O)[C@@H]1CCC[C@@H]1O: 0.0
OB(O)[C@@H]1CCC[C@H]1O: 4.9

C11H14N4O3 (±1.2 kJ/mol):

COC(=O)[C@@H]1CCOC[C@H]1/N=C/c1cncnn1: 0.0
COC(=O)[C@@H]1CCOC[C@@H]1/N=C/c1cncnn1: 2.8
COC(=O)[C@@H]1CCOC[C@H]1/N=C\c1cncnn1: 20.4
COC(=O)[C@@H]1CCOC[C@@H]1/N=C\c1cncnn1: 37.4

C11H16O2S (±1 kJ/mol):

C#C[C@@]1(C)CCCSC[C@@H]1C(=O)OC: 0.0
C#C[C@@]1(C)CCCSC[C@H]1C(=O)OC: 1.9

C10H14O (±0.9 kJ/mol):

C=C(C)/C=C/[C@@H]1C[C@@H]1C(C)=O: 0.0
C=C(C)/C=C/[C@@H]1C[C@H]1C(C)=O: 0.9
C=C(C)/C=C\[C@@H]1C[C@H]1C(C)=O: 11.8
C=C(C)/C=C\[C@@H]1C[C@@H]1C(C)=O: 18.0